## Conformers of CN(C)[C@H]1CCCC[C@H]1C=O (computed, gas phase, atoms numbered as in the SMILES, hydrogens last, ±0.4 kJ/mol)

{"conformer": "1", "shape": "C1-N2-C4-C5 176°; C8-C9-C10-O11 -12°; N2 on C4 equatorial; C10 on C9 axial", "relative_energy_kj_per_mol": 0.0}
{"conformer": "2", "shape": "C1-N2-C4-C5 169°; C8-C9-C10-O11 -11°; N2 on C4 equatorial; C10 on C9 axial", "relative_energy_kj_per_mol": 0.2}
{"conformer": "3", "shape": "C1-N2-C4-C5 -178°; C8-C9-C10-O11 -13°; N2 on C4 axial; C10 on C9 equatorial", "relative_energy_kj_per_mol": 3.7}
{"conformer": "4", "shape": "C1-N2-C4-C5 -177°; C8-C9-C10-O11 -180°; N2 on C4 axial; C10 on C9 equatorial", "relative_energy_kj_per_mol": 6.6}
{"conformer": "5", "shape": "C1-N2-C4-C5 -33°; C8-C9-C10-O11 9°; N2 on C4 equatorial; C10 on C9 axial", "relative_energy_kj_per_mol": 7.6}